Electron affinities of radicals, calculated (gas phase, 298.15 K, machine-learned potential, ±2 kJ/mol):

| radical | anion | electron affinity (kJ/mol) |
| --- | --- | --- |
| [NH]c1ccon1 | [NH-]c1ccon1 | 187.4 |
| [O]C(=O)Cc1cc(-c2ccco2)no1 | O=C([O-])Cc1cc(-c2ccco2)no1 | 380.3 |
| O=C(O)[CH]c1cc(-c2ccco2)no1 | O=C(O)[CH-]c1cc(-c2ccco2)no1 | 243.9 |
| [O]C(=O)Cc1cc(C2CO2)on1 | O=C([O-])Cc1cc(C2CO2)on1 | 370.6 |
| O=C(O)[CH]c1cc(C2CO2)on1 | O=C(O)[CH-]c1cc(C2CO2)on1 | 237.1 |
| [O]C(=O)Cc1cc(CCl)no1 | O=C([O-])Cc1cc(CCl)no1 | 387.6 |
| O=C(O)[CH]c1cc(CCl)no1 | O=C(O)[CH-]c1cc(CCl)no1 | 254.6 |
| [O]C(=O)Cc1ccno1 | O=C([O-])Cc1ccno1 | 379.8 |
| O=C(O)[CH]c1ccno1 | O=C(O)[CH-]c1ccno1 | 254.9 |
| [O]C(=O)c1cc(-c2ccccc2)no1 | O=C([O-])c1cc(-c2ccccc2)no1 | 399.5 |
| [O]C(=O)c1cc(B(O)O)no1 | O=C([O-])c1cc(B(O)O)no1 | 401.5 |
| [O]B(O)c1cc(C(=O)O)on1 | O=C(O)c1cc(B([O-])O)no1 | 364.7 |
| [O]C(=O)c1cc(CCO)on1 | O=C([O-])c1cc(CCO)on1 | 387.1 |
| [O]CCc1cc(C(=O)O)no1 | O=C(O)c1cc(CC[O-])on1 | 257.4 |
| [O]C(=O)c1cc(Cc2ccccc2)no1 | O=C([O-])c1cc(Cc2ccccc2)no1 | 392.7 |
| [O]C(=O)c1cc(O)on1 | O=C([O-])c1cc(O)on1 | 377.3 |
| [O]c1cc(C(=O)O)no1 | O=C(O)c1cc([O-])on1 | 328.9 |
| [O]C(=O)c1cc(S)no1 | O=C([O-])c1cc(S)no1 | 407.0 |
| O=C(O)c1cc([S])no1 | O=C(O)c1cc([S-])no1 | 310.6 |
| [O]C(=O)c1ccno1 | O=C([O-])c1ccno1 | 395.6 |